**Calculated electron affinities of radicals (gas phase, 298.15 K, ±2 kJ/mol)**

radical,anion,electron affinity (kJ/mol)
[C]#CCCNC(=O)CN,[C-]#CCCNC(=O)CN,329.9
C#CCC[N]C(=O)CN,C#CCC[N-]C(=O)CN,284.8
C#CCCNC(=O)[CH]N,C#CCCNC(=O)[CH-]N,110.6
C[N]C(=O)CBr,C[N-]C(=O)CBr,285.5
CNC(=O)[CH]Br,CNC(=O)[CH-]Br,171.8